Conformers of c1cn(CCCc2ccc3c(c2)CCNCN3)cn1, computed (isolated molecules, atoms numbered as in the SMILES, hydrogens last, machine-learned potential, ±0.1 kcal/mol):

conformer	shape	relative energy (kcal/mol)
1	C2-N3-C4-C5 -112°; N3-C4-C5-C6 77°; C4-C5-C6-C7 -61°; C5-C6-C7-C8 129°	0.00
2	C2-N3-C4-C5 -73°; N3-C4-C5-C6 177°; C4-C5-C6-C7 -63°; C5-C6-C7-C8 -67°	0.64
3	C2-N3-C4-C5 99°; N3-C4-C5-C6 -61°; C4-C5-C6-C7 179°; C5-C6-C7-C8 -94°	0.79
4	C2-N3-C4-C5 -66°; N3-C4-C5-C6 -58°; C4-C5-C6-C7 -174°; C5-C6-C7-C8 -29°	1.65
5	C2-N3-C4-C5 -162°; N3-C4-C5-C6 175°; C4-C5-C6-C7 177°; C5-C6-C7-C8 -95°	2.39